# Effects of one substituent, calculated (gas phase, 298.15 K, machine-learned potential, ±2 kJ/mol)

## Bond dissociation enthalpy

{"substituent": "2-furyl", "molecule": "N=C(O)Cc1ccco1", "product": "N=C(O)[CH]c1ccco1 + [H]", "bond_dissociation_enthalpy_kj_per_mol": 341.6}
{"substituent": "ethynyl", "molecule": "C#CCC(=N)O", "product": "C#C[CH]C(=N)O + [H]", "bond_dissociation_enthalpy_kj_per_mol": 357.2}
{"substituent": "acetyl", "molecule": "CC(=O)CC(=N)O", "product": "CC(=O)[CH]C(=N)O + [H]", "bond_dissociation_enthalpy_kj_per_mol": 360.6}
{"substituent": "chloro", "molecule": "N=C(O)CCl", "product": "N=C(O)[CH]Cl + [H]", "bond_dissociation_enthalpy_kj_per_mol": 382.6}
{"substituent": "methylsulfonyl", "molecule": "CS(=O)(=O)CC(=N)O", "product": "CS(=O)(=O)[CH]C(=N)O + [H]", "bond_dissociation_enthalpy_kj_per_mol": 401.4}

{"substituent": "tert-butyl", "molecule": "CC(CC(C)(C)C)CC(C)(C)C", "product": "CC([CH]C(C)(C)C)CC(C)(C)C + [H]", "bond_dissociation_enthalpy_kj_per_mol": 404.2}
{"substituent": "benzyl", "molecule": "CC(CCc1ccccc1)CC(C)(C)C", "product": "CC([CH]C(C)(C)C)CCc1ccccc1 + [H]", "bond_dissociation_enthalpy_kj_per_mol": 407.3}
{"substituent": "carbamoyl", "molecule": "CC(CC(N)=O)CC(C)(C)C", "product": "CC([CH]C(C)(C)C)CC(N)=O + [H]", "bond_dissociation_enthalpy_kj_per_mol": 408.4}
{"substituent": "methoxycarbonyl", "molecule": "COC(=O)CC(C)CC(C)(C)C", "product": "COC(=O)CC(C)[CH]C(C)(C)C + [H]", "bond_dissociation_enthalpy_kj_per_mol": 408.5}
{"substituent": "ethynyl", "molecule": "C#CCC(C)CC(C)(C)C", "product": "C#CCC(C)[CH]C(C)(C)C + [H]", "bond_dissociation_enthalpy_kj_per_mol": 410.1}

## Hydrolysis of the C(=O)-N bond with O

{"substituent": "trifluoromethyl", "molecule": "O=C(CCc1ccccc1)NCC(F)(F)F", "product": "NCC(F)(F)F + O=C(O)CCc1ccccc1", "reaction_enthalpy_kj_per_mol": 18.6}
{"substituent": "methoxy", "molecule": "COCNC(=O)CCc1ccccc1", "product": "COCN + O=C(O)CCc1ccccc1", "reaction_enthalpy_kj_per_mol": 20.2}
{"substituent": "ethynyl", "molecule": "C#CCNC(=O)CCc1ccccc1", "product": "C#CCN + O=C(O)CCc1ccccc1", "reaction_enthalpy_kj_per_mol": 23.4}
{"substituent": "aminomethyl", "molecule": "NCCNC(=O)CCc1ccccc1", "product": "NCCN + O=C(O)CCc1ccccc1", "reaction_enthalpy_kj_per_mol": 38.7}
{"substituent": "trimethylsilyl", "molecule": "C[Si](C)(C)CNC(=O)CCc1ccccc1", "product": "C[Si](C)(C)CN + O=C(O)CCc1ccccc1", "reaction_enthalpy_kj_per_mol": 39.7}